**Computed vibrations of C=CO[C@H](/C=C\C(F)F)[S@](C)=O, C7H10F2O2S (isolated molecules, harmonic)**

Harmonic vibrations (cm^-1): 28, 57, 64, 70, 120, 158, 165, 194, 206, 249, 279, 312, 338, 350, 404, 443, 511, 576, 604, 685, 702, 711, 742, 832, 862, 950, 953, 977, 986, 993, 997, 1039, 1064, 1105, 1129, 1143, 1222, 1236, 1252, 1327, 1334, 1356, 1367, 1410, 1441, 1447, 1458, 1470, 1679, 1710, 3048, 3085, 3140, 3156, 3166, 3174, 3179, 3199, 3218, 3275
Zero-point energy: 103.4 kcal/mol
Entropy at 298.15 K (vibrations below 60 cm^-1 counted as 60): 485.6 J/(mol K)
Rotational constants (GHz): 0.964, 0.646, 0.460